## Enthalpies of homolysis (computed, gas phase, 298.15 K, ±2 kJ/mol)

### O=CCC(CC(=O)O)C1CC1

| bond | radicals formed | enthalpy of homolysis (kJ/mol) |
| --- | --- | --- |
| C-C | formyl radical, [CH]=O + [CH2]C(CC(=O)O)C1CC1 | 353.2 |
| C-C | [CH2]C=O + O=C(O)C[CH]C1CC1 | 339.4 |
| C-C | O=CC[CH]C1CC1 + [CH2]C(=O)O | 349.8 |
| C-C | [CH2]C(CC=O)C1CC1 + O=[C]O | 392.4 |
| C-O | O=[C]CC(CC=O)C1CC1 + hydroxyl radical, [OH] | 458.2 |
| C-C | O=CC[CH]CC(=O)O + [CH]1CC1 | 411.9 |
| C-H | O=[C]CC(CC(=O)O)C1CC1 + hydrogen atom, [H] | 372.8 |
| C-H | O=C[CH]C(CC(=O)O)C1CC1 + hydrogen atom, [H] | 383.2 |
| C-H | O=CC[C](CC(=O)O)C1CC1 + hydrogen atom, [H] | 402.6 |
| C-H | O=CCC([CH]C(=O)O)C1CC1 + hydrogen atom, [H] | 395.0 |
| O-H | [O]C(=O)CC(CC=O)C1CC1 + hydrogen atom, [H] | 458.4 |
| C-H | O=CCC(CC(=O)O)[C]1CC1 + hydrogen atom, [H] | 446.4 |
| C-H | O=CCC(CC(=O)O)C1[CH]C1 + hydrogen atom, [H] | 456.2 |

### O=C(O)CN=CCCO

| bond | radicals formed | enthalpy of homolysis (kJ/mol) |
| --- | --- | --- |
| C-O | O=[C]CN=CCCO + hydroxyl radical, [OH] | 457.1 |
| C-C | O=[C]O + [CH2]N=CCCO | 332.6 |
| C-N | [CH2]C(=O)O + [N]=CCCO | 296.1 |
| C-C | [CH]=NCC(=O)O + [CH2]CO | 395.7 |
| C-C | [CH2]C=NCC(=O)O + [CH2]O | 324.3 |
| C-O | [CH2]CC=NCC(=O)O + hydroxyl radical, [OH] | 403.3 |
| O-H | [O]C(=O)CN=CCCO + hydrogen atom, [H] | 462.1 |
| C-H | O=C(O)[CH]N=CCCO + hydrogen atom, [H] | 356.5 |
| C-H | O=C(O)CN=[C]CCO + hydrogen atom, [H] | 407.2 |
| C-H | O=C(O)CN=C[CH]CO + hydrogen atom, [H] | 378.5 |
| C-H | O=C(O)CN=CC[CH]O + hydrogen atom, [H] | 407.1 |
| O-H | [O]CCC=NCC(=O)O + hydrogen atom, [H] | 452.6 |

### COC(=O)C(O)C=CC=O

| bond | radicals formed | enthalpy of homolysis (kJ/mol) |
| --- | --- | --- |
| C-O | methyl radical, [CH3] + [O]C(=O)C(O)C=CC=O | 385.2 |
| C-O | methoxy radical, C[O] + O=[C]C(O)C=CC=O | 429.9 |
| C-C | CO[C]=O + O=CC=C[CH]O | 261.1 |
| C-O | COC(=O)[CH]C=CC=O + hydroxyl radical, [OH] | 324.5 |
| C-C | COC(=O)[CH]O + [CH]=CC=O | 365.5 |
| C-C | [CH]=CC(O)C(=O)OC + formyl radical, [CH]=O | 410.3 |
| C-H | [CH2]OC(=O)C(O)C=CC=O + hydrogen atom, [H] | 420.2 |
| C-H | COC(=O)[C](O)C=CC=O + hydrogen atom, [H] | 291.4 |
| O-H | COC(=O)C([O])C=CC=O + hydrogen atom, [H] | 466.4 |
| C-H | COC(=O)C(O)[C]=CC=O + hydrogen atom, [H] | 466.6 |
| C-H | COC(=O)C(O)C=[C]C=O + hydrogen atom, [H] | 463.2 |
| C-H | COC(=O)C(O)C=C[C]=O + hydrogen atom, [H] | 378.4 |